Calculated interaction energies (isolated molecules, molecules kept rigid in the shapes that they have in contact, zero with the same shapes far apart, ±0.4 kJ/mol)

C[O-] (methoxide) and O (water), O···H:

distance (Å),interaction energy (kJ/mol)
1.05,-37.2
1.25,-110.7
1.45,-125.0
1.65,-117.9
1.85,-104.1
2.15,-82.2
2.45,-64.1
2.95,-43.2
3.45,-30.5
4.45,-17.2
5.45,-11.0
7.45,-5.6

C=COCOC and c1cc[nH]c1 (pyrrole), O···H:

distance (Å),interaction energy (kJ/mol)
1.57,-6.6
1.77,-20.5
1.97,-23.5
2.17,-22.0
2.37,-18.9
2.67,-14.2
2.97,-10.4
3.47,-6.2
3.97,-3.9
4.97,-1.7
5.97,-0.8
7.97,-0.3

CC[C@@H]1CC1=O and CC(N)=O (acetamide), O···H:

distance (Å),interaction energy (kJ/mol)
1.59,-17.9
1.79,-34.7
1.99,-38.4
2.19,-36.3
2.39,-32.0
2.69,-25.1
2.99,-19.2
3.49,-12.3
3.99,-8.0
4.99,-3.8
5.99,-2.0
7.99,-0.8

O=CCC(F)F and C (methane), C···C:

distance (Å),interaction energy (kJ/mol)
3.19,-2.4
3.39,-6.2
3.59,-7.0
3.79,-6.5
3.99,-5.6
4.29,-4.1
4.59,-2.9
5.09,-1.6
5.59,-0.9
6.59,-0.3
7.59,-0.2
9.59,0.0

C[C@@H](C#N)CO and CCl (chloromethane), C···Cl:

distance (Å),interaction energy (kJ/mol)
3.23,-8.9
3.43,-17.5
3.63,-19.5
3.83,-18.4
4.03,-16.1
4.33,-12.6
4.63,-9.6
5.13,-6.1
5.63,-4.0
6.63,-2.0
7.63,-1.1
9.63,-0.5

OC/C(O)=N/O and c1ccncc1 (pyridine), H···N:

distance (Å),interaction energy (kJ/mol)
1.36,-10.3
1.56,-41.6
1.76,-48.2
1.96,-44.7
2.16,-38.0
2.46,-27.7
2.76,-19.6
3.26,-10.9
3.76,-6.4
4.76,-2.7
5.76,-1.3
7.76,-0.5